Deprotonation enthalpies, calculated (isolated molecules, 298.15 K, from a machine-learned potential, ±2 kJ/mol)

CC(C#N)CS(C)(=O)=O

ion formed: atom; deprotonation enthalpy (kJ/mol)
C[C-](C#N)CS(C)(=O)=O: C; 1480
CC(C#N)[CH-]S(C)(=O)=O: C; 1484
[CH2-]S(=O)(=O)CC(C)C#N: C; 1490

O=C(CC1CCC1)OO

O=C(CC1CCC1)O[O-]: O; 1482
O=C([CH-]C1CCC1)OO: C; 1494

c1cc2c(nn1)OCN2

c1cc2c(nn1)OC[N-]2: N; 1410

COC(=O)CCCCl

COC(=O)[CH-]CCCl: C; 1520